Electron affinities of radicals, computed (isolated molecules, 298.15 K, ±0.02 eV)

radical: anion; electron affinity (eV)
- [CH2]C(=O)NC1CC(C#N)CCC1=O: [CH2-]C(=O)NC1CC(C#N)CCC1=O; 1.921
- CC(=O)NC1C[C](C#N)CCC1=O: CC(=O)NC1C[C-](C#N)CCC1=O; 1.924
- CC(=O)N[C]1CC(C#N)CCC1=O: CC(=O)N[C-]1CC(C#N)CCC1=O; 2.115
- CC(=O)NC1CC(C#N)C[CH]C1=O: CC(=O)NC1CC(C#N)C[CH-]C1=O; 2.544
- CC(=O)[N]C1CC(C#N)CCC1=O: CC(=O)[N-]C1CC(C#N)CCC1=O; 3.397